Calculated positions (Å), relaxed molecules. Atoms in the order of the SMILES, hydrogens last

# C=C(C)[C@H]1N[C@@H]1c1ccc(F)cc1

Double bond: C1=C2
Aromatic bonds: C7:C8, C7:C13, C8:C9, C9:C10, C10:C12, C12:C13

25
C=C(C)[C@H]1N[C@@H]1c1ccc(F)cc1
C 1.003 -2.568 -1.585
C 1.225 -2.254 -0.307
C 1.981 -3.152 0.628
C 0.746 -0.986 0.302
N 1.690 0.142 0.440
C 0.544 0.256 -0.481
C -0.515 1.231 -0.119
C -0.556 1.810 1.149
C -1.573 2.692 1.493
C -2.544 2.985 0.552
F -3.529 3.840 0.878
C -2.531 2.434 -0.716
C -1.506 1.553 -1.044
H 1.382 -3.490 -2.003
H 0.431 -1.923 -2.236
H 2.832 -2.627 1.064
H 2.342 -4.042 0.118
H 1.342 -3.461 1.457
H 0.127 -1.102 1.186
H 2.521 -0.067 -0.105
H 0.765 0.192 -1.539
H 0.227 1.574 1.855
H -1.617 3.154 2.468
H -3.306 2.694 -1.422
H -1.481 1.114 -2.032

# CC(=O)CC(=S)Cc1ccc(C#N)cc1

Double bonds: C2=O3, C5=S6
Triple bond: C12#N13
Aromatic bonds: C8:C9, C8:C15, C9:C10, C10:C11, C11:C14, C14:C15

26
CC(=O)CC(=S)Cc1ccc(C#N)cc1
C 0.291 2.126 -3.623
C 0.504 1.111 -2.538
O 1.509 0.443 -2.443
C -0.619 0.979 -1.509
C -0.242 1.779 -0.287
S -0.928 3.212 0.044
C 0.837 1.178 0.581
C 0.397 -0.138 1.175
C -0.488 -0.152 2.254
C -0.920 -1.351 2.798
C -0.468 -2.556 2.258
C -0.909 -3.801 2.819
N -1.264 -4.806 3.271
C 0.415 -2.554 1.178
C 0.841 -1.348 0.641
H -0.012 3.076 -3.181
H 1.196 2.245 -4.210
H -0.529 1.796 -4.262
H -0.703 -0.076 -1.247
H -1.557 1.349 -1.912
H 1.718 1.008 -0.043
H 1.091 1.887 1.365
H -0.838 0.785 2.669
H -1.604 -1.362 3.635
H 0.762 -3.492 0.768
H 1.519 -1.337 -0.203

# C/[N+]([O-])=C\c1ccco1

Double bond: N2=C4
Aromatic bonds: C5:C6, C5:O9, C6:C7, C7:C8, C8:O9

N2=C4 E: O3 and C5 on opposite sides

16
C/[N+]([O-])=C\c1ccco1
C -2.116 -0.308 -0.945
N -1.550 1.048 -0.840
O -2.282 1.985 -1.296
C -0.368 1.280 -0.313
C 0.558 0.333 0.227
C 1.791 0.570 0.773
C 2.316 -0.699 1.153
C 1.374 -1.613 0.817
O 0.293 -1.006 0.250
H -3.089 -0.176 -1.399
H -2.199 -0.751 0.042
H -1.474 -0.926 -1.564
H -0.084 2.319 -0.304
H 2.254 1.534 0.882
H 3.264 -0.905 1.615
H 1.313 -2.681 0.904

# CO[C@H]1N[C@@H]1[N+](=O)[O-]

Double bond: N6=O7

14
CO[C@H]1N[C@@H]1[N+](=O)[O-]
C 0.808 -1.242 -1.869
O 1.160 -0.362 -0.809
C 0.052 0.167 -0.210
N -0.688 -0.705 0.692
C 0.100 0.374 1.245
N -0.621 1.559 1.749
O -1.767 1.731 1.358
O -0.009 2.286 2.510
H 0.253 -0.709 -2.644
H 1.737 -1.619 -2.283
H 0.207 -2.068 -1.491
H -0.525 0.874 -0.801
H -1.668 -0.433 0.706
H 0.965 0.150 1.845

# O=C(O)[C@H](Cl)NCl

Double bond: O1=C2

C4 [C@H]: H9, Cl5, N6 anticlockwise seen from C2

10
O=C(O)[C@H](Cl)NCl
O -0.245 1.009 1.517
C -0.341 -0.048 0.960
O -0.859 -1.154 1.500
C 0.139 -0.296 -0.458
Cl 1.858 -0.850 -0.291
N -0.050 0.911 -1.182
Cl 0.543 0.804 -2.793
H -1.096 -0.939 2.412
H -0.388 -1.114 -0.935
H 0.440 1.676 -0.729

# COc1ccc(C(=O)O)cc1

Double bond: C7=O8
Aromatic bonds: C3:C4, C3:C11, C4:C5, C5:C6, C6:C10, C10:C11

19
COc1ccc(C(=O)O)cc1
C 2.398 -2.398 -0.566
O 2.378 -1.025 -0.220
C 1.165 -0.437 -0.090
C -0.050 -1.091 -0.291
C -1.236 -0.384 -0.134
C -1.223 0.960 0.222
C -2.516 1.656 0.370
O -3.598 1.152 0.197
O -2.379 2.952 0.726
C 0.001 1.606 0.424
C 1.186 0.914 0.267
H 1.923 -2.568 -1.533
H 3.445 -2.674 -0.622
H 1.902 -3.002 0.195
H -0.085 -2.133 -0.567
H -2.188 -0.871 -0.288
H -3.277 3.299 0.790
H 0.015 2.649 0.701
H 2.141 1.395 0.418

# CC(C)(C)[C@](O)(C#N)CN

Triple bond: C7#N8

24
CC(C)(C)[C@](O)(C#N)CN
C -1.486 -0.914 0.897
C -0.795 0.330 0.339
C -1.471 0.751 -0.965
C -0.912 1.462 1.359
C 0.706 0.034 0.104
O 1.297 -0.312 1.334
C 1.375 1.257 -0.431
N 1.925 2.163 -0.891
C 0.993 -1.088 -0.908
N 2.429 -1.356 -0.876
H -2.517 -0.663 1.149
H -0.987 -1.268 1.797
H -1.519 -1.726 0.171
H -1.501 -0.062 -1.691
H -2.501 1.041 -0.755
H -0.971 1.606 -1.421
H -1.965 1.666 1.554
H -0.454 2.379 0.986
H -0.431 1.192 2.296
H 2.117 -0.767 1.091
H 0.474 -1.981 -0.569
H 0.616 -0.811 -1.894
H 2.639 -2.265 -1.260
H 2.938 -0.669 -1.418

# O=C(OCCO)OCCO

Double bond: O1=C2

20
O=C(OCCO)OCCO
O 0.477 1.200 -0.557
C -0.516 0.565 -0.293
O -1.221 0.642 0.832
C -0.704 1.553 1.815
C 0.307 0.881 2.714
O 1.412 0.345 2.018
O -1.106 -0.322 -1.086
C -0.418 -0.595 -2.323
C 0.619 -1.669 -2.101
O 0.033 -2.891 -1.699
H -1.568 1.866 2.397
H -0.275 2.415 1.309
H 0.625 1.619 3.458
H -0.161 0.050 3.241
H 1.581 0.894 1.245
H -1.196 -0.949 -2.994
H 0.032 0.320 -2.700
H 1.358 -1.322 -1.374
H 1.133 -1.864 -3.041
H -0.414 -2.738 -0.863